**Enthalpies of homolysis, calculated (isolated molecules, 298.15 K, from a machine-learned potential, ±0.03 eV)**

CC(NS(=O)(=O)C1CCCCC1)c1nn[nH]n1:

bond	radicals formed	enthalpy of homolysis (eV)
N-H	CC(NS(=O)(=O)C1CCCCC1)C1=N[N]N=N1 + [H]	4.815
C-C	C[CH]NS(=O)(=O)C1CCCCC1 + [c]1nn[nH]n1	4.716
C-H	[CH2]C(NS(=O)(=O)C1CCCCC1)c1nn[nH]n1 + [H]	4.482
N-H	CC([N]S(=O)(=O)C1CCCCC1)c1nn[nH]n1 + [H]	4.454
C-H	CC(NS(=O)(=O)C1[CH]CCCC1)c1nn[nH]n1 + [H]	4.365
C-H	CC(NS(=O)(=O)C1CC[CH]CC1)c1nn[nH]n1 + [H]	4.312
C-H	CC(NS(=O)(=O)C1C[CH]CCC1)c1nn[nH]n1 + [H]	4.311
C-H	CC(NS(=O)(=O)[C]1CCCCC1)c1nn[nH]n1 + [H]	4.265
C-H	C[C](NS(=O)(=O)C1CCCCC1)c1nn[nH]n1 + [H]	3.696
C-N	C[CH]c1nn[nH]n1 + [NH]S(=O)(=O)C1CCCCC1	3.423
C-C	[CH3] + O=S(=O)(N[CH]c1nn[nH]n1)C1CCCCC1	3.314
C-S	CC(N[S](=O)=O)c1nn[nH]n1 + [CH]1CCCCC1	3.303
N-S	CC([NH])c1nn[nH]n1 + O=[S](=O)C1CCCCC1	3.279

CC(=O)Oc1cccc(NCc2ccccc2)c1:

bond	radicals formed	enthalpy of homolysis (eV)
C-H	CC(=O)Oc1[c]ccc(NCc2ccccc2)c1 + [H]	5.012
C-H	CC(=O)Oc1cc[c]c(NCc2ccccc2)c1 + [H]	4.922
C-H	CC(=O)Oc1cccc(NCc2cc[c]cc2)c1 + [H]	4.895
C-H	CC(=O)Oc1[c]c(NCc2ccccc2)ccc1 + [H]	4.890
C-H	CC(=O)Oc1c[c]cc(NCc2ccccc2)c1 + [H]	4.887
C-H	CC(=O)Oc1cccc(NCc2c[c]ccc2)c1 + [H]	4.879
C-H	CC(=O)Oc1cccc(NCc2[c]cccc2)c1 + [H]	4.874
C-N	CC(=O)Oc1c[c]ccc1 + [NH]Cc1ccccc1	4.411
C-O	CC([O])=O + [c]1cccc(NCc2ccccc2)c1	4.337
C-H	[CH2]C(=O)Oc1cccc(NCc2ccccc2)c1 + [H]	4.270
C-C	[CH2]Nc1cccc(OC(C)=O)c1 + [c]1ccccc1	4.083
C-C	[CH3] + O=[C]Oc1cccc(NCc2ccccc2)c1	4.003
N-H	CC(=O)Oc1cccc([N]Cc2ccccc2)c1 + [H]	3.905
C-H	CC(=O)Oc1cccc(N[CH]c2ccccc2)c1 + [H]	3.627
C-O	C[C]=O + [O]c1cccc(NCc2ccccc2)c1	3.251
C-N	CC(=O)Oc1cccc([NH])c1 + [CH2]c1ccccc1	2.671

CN(C)N1CCC(C(C)(C)C)CC1:

bond	radicals formed	enthalpy of homolysis (eV)
C-H	[CH2]C(C)(C)C1CCN(N(C)C)CC1 + [H]	4.414
C-H	CN(C)N1C[CH]C(C(C)(C)C)CC1 + [H]	4.332
C-H	CN(C)N1CC[C](C(C)(C)C)CC1 + [H]	4.231
C-H	[CH2]N(C)N1CCC(C(C)(C)C)CC1 + [H]	4.009
C-H	CN(C)N1[CH]CC(C(C)(C)C)CC1 + [H]	3.997
C-C	C[C](C)C1CCN(N(C)C)CC1 + [CH3]	3.719
C-C	CN(C)N1CC[CH]CC1 + C[C](C)C	3.633
C-N	[CH3] + C[N]N1CCC(C(C)(C)C)CC1	2.761
N-N	C[N]C + CC(C)(C)C1CC[N]CC1	2.502

C=Cc1ccc2[nH]c(C(=O)OC3CCCN3)nc2c1C(F)(F)F:

bond	radicals formed	enthalpy of homolysis (eV)
C-F	C=Cc1ccc2[nH]c(C(=O)OC3CCCN3)nc2c1[C](F)F + [F]	5.035
C-H	C=Cc1c[c]c2[nH]c(C(=O)OC3CCCN3)nc2c1C(F)(F)F + [H]	4.935
C-C	[CH]=C + O=C(OC1CCCN1)c1nc2c(C(F)(F)F)[c]ccc2[nH]1	4.923
C-H	C=Cc1[c]cc2[nH]c(C(=O)OC3CCCN3)nc2c1C(F)(F)F + [H]	4.890
C-H	[CH]=Cc1ccc2[nH]c(C(=O)OC3CCCN3)nc2c1C(F)(F)F + [H]	4.805
C-C	C=Cc1ccc2[nH][c]nc2c1C(F)(F)F + O=[C]OC1CCCN1	4.741
C-C	C=Cc1[c]c2nc(C(=O)OC3CCCN3)[nH]c2cc1 + F[C](F)F	4.655
N-H	C=Cc1ccc2c(c1C(F)(F)F)N=C(C(=O)OC1CCCN1)[N]2 + [H]	4.508
C-O	C=Cc1ccc2[nH]c([C]=O)nc2c1C(F)(F)F + [O]C1CCCN1	4.455
C-H	C=[C]c1ccc2[nH]c(C(=O)OC3CCCN3)nc2c1C(F)(F)F + [H]	4.443
C-H	C=Cc1ccc2[nH]c(C(=O)OC3[CH]CCN3)nc2c1C(F)(F)F + [H]	4.341
N-H	C=Cc1ccc2[nH]c(C(=O)OC3CCC[N]3)nc2c1C(F)(F)F + [H]	4.312
C-H	C=Cc1ccc2[nH]c(C(=O)OC3C[CH]CN3)nc2c1C(F)(F)F + [H]	4.250
C-H	C=Cc1ccc2[nH]c(C(=O)O[C]3CCCN3)nc2c1C(F)(F)F + [H]	4.132
C-O	C=Cc1ccc2[nH]c(C([O])=O)nc2c1C(F)(F)F + [CH]1CCCN1	4.020
C-H	C=Cc1ccc2[nH]c(C(=O)OC3CC[CH]N3)nc2c1C(F)(F)F + [H]	3.967